Conformers (calculated, isolated molecules, atoms numbered as in the SMILES, hydrogens last, machine-learned potential, ±0.1 kcal/mol)

C=CN1CCC(OC)CC1

conformer: shape, relative energy (kcal/mol)
- 1: C1-C2-N3-C4 -8°; C5-C6-O7-C8 -73°, 0.00
- 2: C1-C2-N3-C4 -7°; C5-C6-O7-C8 60°, 2.07
- 3: C1-C2-N3-C4 154°; C5-C6-O7-C8 67°, 4.61
- 4: C1-C2-N3-C4 10°; C5-C6-O7-C8 64°, 4.78
- 5: C1-C2-N3-C4 -156°; C5-C6-O7-C8 -66°, 4.98

N#CN(C(F)(F)F)S(=O)(=O)c1nc(OC(F)(F)F)nn1C(N)=O

- 1: C2-N3-C4-F5 3°; C2-N3-S8-O9 33°; N3-S8-C11-N12 1°; N12-C13-O14-C15 2°; C13-O14-C15-F16 179°, 0.00
- 2: C2-N3-C4-F5 -115°; C2-N3-S8-O9 167°; N3-S8-C11-N12 1°; N12-C13-O14-C15 -179°; C13-O14-C15-F16 61°, 0.16
- 3: C2-N3-C4-F5 159°; C2-N3-S8-O9 -7°; N3-S8-C11-N12 -122°; N12-C13-O14-C15 2°; C13-O14-C15-F16 61°, 1.85
- 4: C2-N3-C4-F5 160°; C2-N3-S8-O9 127°; N3-S8-C11-N12 -123°; N12-C13-O14-C15 -180°; C13-O14-C15-F16 -61°, 1.89
- 5: C2-N3-C4-F5 -24°; C2-N3-S8-O9 83°; N3-S8-C11-N12 121°; N12-C13-O14-C15 -7°; C13-O14-C15-F16 64°, 4.51

OB(O)OB(O)c1cccc2ccccc12

- 1: H17-O1-B2-O3 -174°; O1-B2-O3-H18 1°; O1-B2-O4-B5 -15°; B2-O4-B5-O6 155°; O4-B5-O6-H19 -2°, 0.00
- 2: H17-O1-B2-O3 0°; O1-B2-O3-H18 0°; O1-B2-O4-B5 -1°; B2-O4-B5-O6 0°; O4-B5-O6-H19 0°; hydrogen bond O6-H···O1 1.94 Å, 1.00
- 3: H17-O1-B2-O3 -178°; O1-B2-O3-H18 -174°; O1-B2-O4-B5 177°; B2-O4-B5-O6 154°; O4-B5-O6-H19 -1°, 1.07
- 4: H17-O1-B2-O3 1°; O1-B2-O3-H18 -174°; O1-B2-O4-B5 163°; B2-O4-B5-O6 159°; O4-B5-O6-H19 176°, 1.54
- 5: H17-O1-B2-O3 0°; O1-B2-O3-H18 0°; O1-B2-O4-B5 -179°; B2-O4-B5-O6 2°; O4-B5-O6-H19 -1°; hydrogen bond O6-H···O3 1.96 Å, 1.55

O[C@@H]1CCC=C[C@@H]1S

- 1: H9-O1-C2-C3 76°; C6-C7-S8-H18 -46°, 0.00
- 2: H9-O1-C2-C3 64°; C6-C7-S8-H18 152°, 0.60
- 3: H9-O1-C2-C3 -179°; C6-C7-S8-H18 -45°, 1.04
- 4: H9-O1-C2-C3 163°; C6-C7-S8-H18 168°, 1.30
- 5: H9-O1-C2-C3 -53°; C6-C7-S8-H18 176°, 2.29

O[C@@H]1CCC=C[C@H]1S

- 1: H9-O1-C2-C3 175°; C6-C7-S8-H18 58°, 0.00
- 2: H9-O1-C2-C3 -175°; C6-C7-S8-H18 -148°, 1.56
- 3: H9-O1-C2-C3 66°; C6-C7-S8-H18 -164°, 1.99
- 4: H9-O1-C2-C3 -175°; C6-C7-S8-H18 48°, 2.24
- 5: H9-O1-C2-C3 -56°; C6-C7-S8-H18 -163°, 2.89

Nc1ccc(CC(=O)SCc2ccco2)cc1

- 1: H18-N1-C2-C3 -27°; C4-C5-C6-C7 107°; C5-C6-C7-O8 87°; C6-C7-S9-C10 172°; C7-S9-C10-C11 -80°, 0.00
- 2: H18-N1-C2-C3 -156°; C4-C5-C6-C7 96°; C5-C6-C7-O8 84°; C6-C7-S9-C10 171°; C7-S9-C10-C11 -80°, 0.02
- 3: H18-N1-C2-C3 -26°; C4-C5-C6-C7 113°; C5-C6-C7-O8 87°; C6-C7-S9-C10 170°; C7-S9-C10-C11 -79°, 0.04
- 4: H18-N1-C2-C3 -156°; C4-C5-C6-C7 -67°; C5-C6-C7-O8 83°; C6-C7-S9-C10 177°; C7-S9-C10-C11 84°, 0.30
- 5: H18-N1-C2-C3 -156°; C4-C5-C6-C7 -73°; C5-C6-C7-O8 83°; C6-C7-S9-C10 175°; C7-S9-C10-C11 -178°, 1.53